# Enthalpies of isomers, calculated (isolated molecules, 298.15 K)

## C10H8N2O3 (±3 kJ/mol)

isomer	relative enthalpy (kJ/mol)
NC(=O)c1ccc2cc(C(N)=O)oc2c1	0.0
Nc1cc(OC(=O)c2ccoc2)ccn1	134.1
N#CCOC(=O)c1cccc(C(N)=O)c1	60.6
O=[N+]([O-])c1coc(Cc2ccccc2)n1	412.0

## C12H20O2S (±1 kJ/mol)

isomer	relative enthalpy (kJ/mol)
CC(=O)[C@H]1CC[C@H]2CO[C@H](S)CC[C@@H]2C1	11.3
CC(=O)[C@H]1CC[C@H]2CO[C@@H](S)CC[C@@H]2C1	0.0
CC(=O)[C@H]1CC[C@H]2CO[C@H](S)CC[C@H]2C1	22.5
CC(=O)[C@H]1CC[C@H]2CO[C@@H](S)CC[C@H]2C1	10.1

## C8H15NO2 (±0.9 kJ/mol)

isomer	relative enthalpy (kJ/mol)
CC(=O)N[C@H]1CCC[C@H](C)O1	5.1
CC(=O)N[C@H]1CCC[C@@H](C)O1	0.0

## C9H10F3NO2 (±3 kJ/mol)

isomer	relative enthalpy (kJ/mol)
CCOc1cccc(N(O)C(F)(F)F)c1	175.3
FC(F)(F)O[C@H]1CCCc2ncoc2C1	0.0
C#CO/N=C(\[C@H]1CCC[C@@H]1O)C(F)(F)F	419.0

## C10H15NO (±0.9 kJ/mol)

isomer	relative enthalpy (kJ/mol)
CC(C)(C)[C@H]1N[C@@H]1c1ccco1	0.0
CC(C)(C)[C@H]1N[C@H]1c1ccco1	12.1

## C7H11FO (±0.8 kJ/mol)

isomer	relative enthalpy (kJ/mol)
C=CO[C@H](F)/C=C\CC	9.7
C=CO[C@H](F)/C=C/CC	0.0